Distorted molecules: calculated positions (Å) and forces (eV/Å, ±0.009); atoms in the order of the SMILES, hydrogens last

# [SiH3]c1cc(-c2ccncc2)[nH]n1

Energy above the relaxed shape: 0.288 eV

atom x y z Fx Fy Fz
Si1 -1.990 -1.869 -3.150 -3.593 0.353 0.051
C2 -1.324 -0.718 -1.917 0.792 0.358 0.531
C3 -0.475 -1.037 -0.832 0.037 0.151 0.051
C4 -0.173 0.170 -0.229 -0.004 -0.040 0.055
C5 0.640 0.500 0.937 -0.007 0.044 0.027
C6 1.698 -0.320 1.327 0.006 -0.003 0.003
C7 2.447 0.031 2.442 -0.019 0.024 0.010
N8 2.224 1.124 3.178 0.007 -0.022 -0.024
C9 1.210 1.904 2.798 -0.011 0.018 0.025
C10 0.395 1.639 1.705 0.022 -0.039 -0.020
N11 -0.830 1.110 -0.952 -0.063 -0.077 -0.041
N12 -1.523 0.606 -1.982 0.036 0.012 -0.052
H13 -1.677 -1.567 -4.514 0.529 0.115 -0.694
H14 -1.756 -3.236 -2.783 0.496 -0.690 0.171
H15 -3.602 -1.721 -3.086 1.786 -0.188 -0.100
H16 -0.151 -2.013 -0.517 0.012 -0.015 0.007
H17 1.945 -1.207 0.763 -0.002 -0.005 -0.002
H18 3.272 -0.593 2.757 0.005 -0.006 0.003
H19 1.032 2.782 3.404 0.007 -0.010 -0.008
H20 -0.430 2.300 1.481 -0.008 0.013 0.002
H21 -0.787 2.106 -0.835 -0.026 0.008 0.005

# CC(=O)CC[C@H](Br)[N+](=O)[O-]

Energy above the relaxed shape: 8.140 eV

atom x y z Fx Fy Fz
C1 0.218 0.320 -2.580 -14.416 14.514 -1.002
C2 0.331 0.624 -1.251 0.769 10.946 4.886
O3 0.268 1.882 -0.792 -0.575 -4.661 -2.103
C4 0.829 -0.259 -0.283 3.373 -4.677 -3.674
C5 0.739 -0.047 1.057 1.346 3.744 9.230
C6 -0.684 0.239 1.640 2.711 -2.220 2.789
Br7 -0.740 0.474 3.457 0.815 0.855 2.799
N8 -1.639 -0.879 1.464 6.223 -2.334 -0.468
O9 -2.032 -0.779 0.390 -6.840 2.939 -8.137
O10 -1.152 -1.971 1.659 0.606 -3.509 4.852
H11 -0.131 1.345 -3.403 1.774 -3.266 2.809
H12 0.835 -0.206 -2.752 14.540 -11.901 -5.503
H13 -0.648 -0.213 -2.560 -2.826 -1.993 -0.666
H14 0.381 -1.206 -0.432 -0.531 -1.673 -0.637
H15 1.956 -0.488 -0.526 -1.840 0.448 0.092
H16 1.390 0.989 1.437 -2.034 -2.606 -1.162
H17 1.235 -0.844 1.762 -1.095 1.167 -1.718
H18 -1.188 0.986 1.272 -2.001 4.227 -2.386

# O=C(O)C/C=C/C(=O)OCOc1ccccc1

Energy above the relaxed shape: 0.156 eV

atom x y z Fx Fy Fz
O1 0.075 2.151 2.934 0.002 -0.018 -0.004
C2 0.311 3.266 2.555 -0.004 0.020 -0.002
O3 0.373 4.327 3.383 0.001 -0.006 0.025
C4 0.558 3.679 1.127 0.048 0.031 -0.042
C5 0.641 2.504 0.211 2.772 2.476 -0.148
C6 1.651 2.311 -0.637 0.129 0.112 -0.014
C7 1.755 1.142 -1.530 0.032 0.001 0.004
O8 2.722 0.904 -2.214 -0.025 0.003 0.008
O9 0.666 0.354 -1.496 -0.012 0.012 0.003
C10 0.764 -0.823 -2.310 -0.002 0.001 -0.008
O11 -0.474 -1.432 -2.337 0.014 0.002 -0.004
C12 -0.851 -2.166 -1.237 -0.020 -0.003 0.000
C13 -1.933 -3.020 -1.436 0.009 0.002 -0.010
C14 -2.390 -3.802 -0.388 -0.028 -0.010 -0.012
C15 -1.777 -3.738 0.861 0.020 0.007 0.021
C16 -0.705 -2.878 1.049 0.010 0.017 -0.012
C17 -0.234 -2.081 0.006 -0.007 -0.023 0.007
H18 0.195 3.991 4.271 0.000 0.008 -0.014
H19 1.458 4.290 1.088 -0.006 0.012 0.007
H20 -0.273 4.330 0.842 0.004 -0.005 0.008
H21 -0.099 1.840 0.256 -2.911 -2.602 0.174
H22 2.487 2.995 -0.701 -0.024 -0.036 -0.007
H23 1.534 -1.475 -1.895 -0.003 0.004 0.000
H24 1.010 -0.536 -3.327 -0.004 -0.004 0.011
H25 -2.392 -3.058 -2.413 0.005 0.000 0.006
H26 -3.227 -4.468 -0.548 0.002 0.005 0.002
H27 -2.135 -4.348 1.677 -0.003 -0.001 -0.001
H28 -0.229 -2.806 2.016 0.001 -0.008 0.000
H29 0.579 -1.394 0.179 0.002 0.005 0.004

# C=C/C=C/[C@H]1C[C@H]1c1ccncc1

Energy above the relaxed shape: 0.295 eV

atom x y z Fx Fy Fz
C1 -0.546 1.101 -4.392 -1.037 0.427 -1.239
C2 -0.596 1.123 -3.058 -0.382 -0.301 -0.451
C3 0.539 0.896 -2.222 0.896 -0.118 0.863
C4 0.517 0.845 -0.883 -0.838 0.178 0.492
C5 1.651 0.602 0.037 -0.377 -0.023 -2.046
C6 1.686 1.281 1.344 -0.168 0.736 1.215
C7 1.449 -0.210 1.267 0.061 -0.299 0.932
C8 0.115 -0.823 1.599 0.982 1.681 0.786
C9 -0.712 -0.274 2.577 0.164 0.465 -0.070
C10 -1.931 -0.891 2.811 -0.877 0.584 0.569
N11 -2.383 -1.969 2.180 0.996 -0.448 -0.610
C12 -1.511 -2.493 1.270 -2.417 -1.028 0.215
C13 -0.308 -1.952 0.953 0.430 -0.346 -0.259
H14 -1.467 1.260 -5.033 1.294 -0.267 0.977
H15 0.398 0.977 -4.912 -0.117 -0.022 0.026
H16 -1.550 1.217 -2.579 -0.386 0.191 0.289
H17 1.493 0.743 -2.680 0.444 -0.063 -0.545
H18 -0.451 1.012 -0.410 0.058 -0.052 0.102
H19 2.570 0.457 -0.501 0.410 -0.010 0.079
H20 0.813 1.905 1.613 0.679 -0.402 -0.277
H21 2.653 1.650 1.717 -0.633 -0.286 -0.166
H22 2.303 -0.814 1.576 -0.245 0.045 -0.191
H23 -0.480 0.661 3.117 0.066 -0.750 -0.402
H24 -2.619 -0.425 3.531 0.279 -0.354 -0.259
H25 -1.894 -3.393 0.741 0.415 0.709 0.449
H26 0.311 -2.409 0.217 0.304 -0.250 -0.475